Isomers, calculated (isolated molecules, 298.15 K)

**C10H19NO2 (±0.2 kcal/mol)**

{"isomer": "CC(C)[C@H]1CCC[C@@H](C(=O)O)NC1", "enthalpy_above_the_lowest_of_these_kcal_per_mol": 0.0}
{"isomer": "CC(C)[C@H]1CCC[C@H](C(=O)O)NC1", "enthalpy_above_the_lowest_of_these_kcal_per_mol": 1.2}

**C12H17OP (±0.6 kcal/mol)**

{"isomer": "Cc1ccc([C@H](C=O)CP(C)C)cc1", "enthalpy_above_the_lowest_of_these_kcal_per_mol": 0.0}
{"isomer": "Cc1ccc(C[C@H](C=O)P(C)C)cc1", "enthalpy_above_the_lowest_of_these_kcal_per_mol": 0.1}